Bond dissociation enthalpies, computed (gas phase, 298.15 K, ±0.5 kcal/mol):

CC(C)(C)c1nc(-c2ccccc2)cs1

| bond | radicals formed | bond dissociation enthalpy (kcal/mol) |
| --- | --- | --- |
| C-C | methyl radical ([CH3]) + C[C](C)c1nc(-c2ccccc2)cs1 | 73.5 |
| C-C | tert-butyl radical (C[C](C)C) + [c]1nc(-c2ccccc2)cs1 | 101.8 |
| C-C | CC(C)(C)c1n[c]cs1 + phenyl radical ([c]1ccccc1) | 121.1 |
| C-H | [CH2]C(C)(C)c1nc(-c2ccccc2)cs1 + hydrogen atom ([H]) | 102.3 |
| C-H | CC(C)(C)c1nc(-c2[c]cccc2)cs1 + hydrogen atom ([H]) | 111.9 |
| C-H | CC(C)(C)c1nc(-c2c[c]ccc2)cs1 + hydrogen atom ([H]) | 112.4 |
| C-H | CC(C)(C)c1nc(-c2cc[c]cc2)cs1 + hydrogen atom ([H]) | 112.9 |
| C-H | CC(C)(C)c1nc(-c2ccccc2)[c]s1 + hydrogen atom ([H]) | 117.6 |

CC(C)(C)c1nc(Br)cs1

| bond | radicals formed | bond dissociation enthalpy (kcal/mol) |
| --- | --- | --- |
| C-C | methyl radical ([CH3]) + C[C](C)c1nc(Br)cs1 | 72.5 |
| C-C | tert-butyl radical (C[C](C)C) + Brc1cs[c]n1 | 102.6 |
| C-Br | CC(C)(C)c1n[c]cs1 + bromine atom ([Br]) | 81.6 |
| C-H | [CH2]C(C)(C)c1nc(Br)cs1 + hydrogen atom ([H]) | 103.2 |
| C-H | CC(C)(C)c1nc(Br)[c]s1 + hydrogen atom ([H]) | 119.6 |

CC(C)(C)c1nc(C#N)cs1

| bond | radicals formed | bond dissociation enthalpy (kcal/mol) |
| --- | --- | --- |
| C-C | methyl radical ([CH3]) + C[C](C)c1nc(C#N)cs1 | 73.7 |
| C-C | tert-butyl radical (C[C](C)C) + N#Cc1cs[c]n1 | 103.3 |
| C-C | CC(C)(C)c1n[c]cs1 + [C]#N | 133.0 |
| C-H | [CH2]C(C)(C)c1nc(C#N)cs1 + hydrogen atom ([H]) | 102.0 |
| C-H | CC(C)(C)c1nc(C#N)[c]s1 + hydrogen atom ([H]) | 119.5 |

CC(C)(C)c1nc(C(=O)O)cs1

| bond | radicals formed | bond dissociation enthalpy (kcal/mol) |
| --- | --- | --- |
| C-C | methyl radical ([CH3]) + C[C](C)c1nc(C(=O)O)cs1 | 73.6 |
| C-C | tert-butyl radical (C[C](C)C) + O=C(O)c1cs[c]n1 | 103.6 |
| C-C | CC(C)(C)c1n[c]cs1 + O=[C]O | 108.0 |
| C-O | CC(C)(C)c1nc([C]=O)cs1 + hydroxyl radical ([OH]) | 110.7 |
| C-H | [CH2]C(C)(C)c1nc(C(=O)O)cs1 + hydrogen atom ([H]) | 102.2 |
| O-H | CC(C)(C)c1nc(C([O])=O)cs1 + hydrogen atom ([H]) | 110.8 |
| C-H | CC(C)(C)c1nc(C(=O)O)[c]s1 + hydrogen atom ([H]) | 120.5 |

CC(C)(C)c1nc(C(N)=O)cs1

| bond | radicals formed | bond dissociation enthalpy (kcal/mol) |
| --- | --- | --- |
| C-C | methyl radical ([CH3]) + C[C](C)c1nc(C(N)=O)cs1 | 73.6 |
| C-C | tert-butyl radical (C[C](C)C) + NC(=O)c1cs[c]n1 | 102.4 |
| C-C | CC(C)(C)c1n[c]cs1 + N[C]=O | 105.8 |
| C-N | CC(C)(C)c1nc([C]=O)cs1 + amino radical ([NH2]) | 103.4 |
| C-H | [CH2]C(C)(C)c1nc(C(N)=O)cs1 + hydrogen atom ([H]) | 102.7 |
| N-H | CC(C)(C)c1nc(C([NH])=O)cs1 + hydrogen atom ([H]) | 115.7 |
| C-H | CC(C)(C)c1nc(C(N)=O)[c]s1 + hydrogen atom ([H]) | 120.3 |

CC(C)(C)c1nc(CN)cs1

| bond | radicals formed | bond dissociation enthalpy (kcal/mol) |
| --- | --- | --- |
| C-C | methyl radical ([CH3]) + C[C](C)c1nc(CN)cs1 | 73.3 |
| C-C | tert-butyl radical (C[C](C)C) + NCc1cs[c]n1 | 101.2 |
| C-C | CC(C)(C)c1n[c]cs1 + [CH2]N | 98.6 |
| C-N | [CH2]c1csc(C(C)(C)C)n1 + amino radical ([NH2]) | 74.1 |
| C-H | [CH2]C(C)(C)c1nc(CN)cs1 + hydrogen atom ([H]) | 102.0 |
| C-H | CC(C)(C)c1nc([CH]N)cs1 + hydrogen atom ([H]) | 80.4 |
| N-H | CC(C)(C)c1nc(C[NH])cs1 + hydrogen atom ([H]) | 100.6 |
| C-H | CC(C)(C)c1nc(CN)[c]s1 + hydrogen atom ([H]) | 118.2 |